Distorted molecules, calculated positions (pm), displacements from the relaxed shape (pm), forces (nN, ±0.014) and work on the way back, half of force times distance (zJ). Atoms in the order of the SMILES, hydrogens last

## C=C[C@@H]([S@](C)=O)C(F)(F)F

C1: at (155.5, 21.2, -168.8); moved by (6.0, 0.4, 3.3); force (-2.881, 0.643, 4.878); work (0)
C2: at (103.0, -37.0, -53.0); moved by (-0.9, -5.0, 5.5); force (1.280, 12.396, -4.077); work (43)
C3: at (40.2, 56.4, 55.8); moved by (-4.7, 4.9, 6.4); force (1.199, -6.818, -3.553); work (31)
S4: at (-127.9, 101.3, 12.5); moved by (3.6, 0.3, -0.7); force (-2.830, -2.592, 5.703); work (7)
C5: at (-192.1, -57.2, -35.2); moved by (5.0, 1.4, 0.2); force (-2.388, 1.433, -4.709); work (5)
O6: at (-123.4, 175.8, -107.4); moved by (-2.4, -4.8, 3.6); force (0.971, 3.637, -5.467); work (20)
C7: at (61.6, -10.5, 187.1); moved by (2.0, -1.4, 0.2); force (-2.255, 4.071, 1.618); work (5)
F8: at (187.7, -26.2, 216.5); moved by (-0.7, 0.8, -1.1); force (1.596, -0.242, 0.273); work (1)
F9: at (1.1, -124.8, 195.2); moved by (0.8, 4.4, -0.5); force (-0.905, -2.946, -0.095); work (7)
F10: at (5.0, 67.2, 284.9); moved by (-1.2, -1.2, 3.5); force (0.788, -0.311, -0.165); work (1)
H11: at (193.2, -41.1, -243.3); moved by (5.8, 1.0, 8.0); force (0.984, -1.414, -1.776); work (5)
H12: at (152.0, 130.7, -190.5); moved by (3.3, 3.0, -2.2); force (0.050, -1.816, 0.789); work (4)
H13: at (104.0, -134.1, -43.4); moved by (0.8, 5.3, 0.6); force (-0.092, -7.977, 1.179); work (21)
H14: at (90.4, 144.9, 47.7); moved by (-1.2, -5.1, -5.1); force (2.101, 3.980, 0.414); work (12)
H15: at (-299.4, -37.0, -73.7); moved by (0.9, 2.7, -10.2); force (2.686, -0.317, 1.440); work (7)
H16: at (-192.7, -124.8, 43.3); moved by (-0.1, 3.1, -5.0); force (-0.090, -2.137, 2.400); work (9)
H17: at (-137.5, -95.0, -124.4); moved by (3.6, 0.0, -3.1); force (-0.212, 0.409, 1.147); work (2)

Sum of the work: 180 zJ. Energy above the relaxed shape: 175 zJ

## C#C/C(O)=C\C(=O)Cc1cccs1

C1: at (288.5, 326.9, 59.1); moved by (-1.1, 2.1, 0.2); force (-2.563, -2.057, -1.954); work (1)
C2: at (205.3, 263.3, -4.6); moved by (-3.4, 1.4, 0.4); force (2.480, 1.538, 1.859); work (3)
C3: at (124.1, 191.1, -94.5); moved by (0.7, -1.1, 1.0); force (-1.415, -0.411, -1.044); work (1)
O4: at (158.9, 200.7, -226.1); moved by (-0.1, 0.7, 0.3); force (0.282, 0.124, 0.415); work (0)
C5: at (12.8, 119.7, -63.0); moved by (-1.3, -1.4, -0.8); force (3.101, 2.049, 1.058); work (4)
C6: at (-30.6, 108.8, 75.3); moved by (4.2, 2.1, -0.2); force (-2.570, -1.094, 1.080); work (7)
O7: at (21.7, 158.8, 173.9); moved by (2.8, 1.8, 1.6); force (-0.170, -0.478, -1.253); work (2)
C8: at (-162.2, 23.4, 89.9); moved by (-1.7, 1.2, -1.5); force (3.759, -1.805, -0.575); work (4)
C9: at (-138.4, -120.0, 36.6); moved by (0.3, -2.5, -4.8); force (-0.606, 2.673, 1.575); work (7)
C10: at (-51.3, -215.2, 84.3); moved by (-1.8, -5.1, -4.0); force (2.421, 6.609, 6.130); work (31)
C11: at (-51.3, -330.7, 19.2); moved by (0.5, 0.7, 4.7); force (-1.551, -5.581, -5.809); work (16)
C12: at (-140.2, -328.9, -88.5); moved by (2.1, -0.1, -0.8); force (-0.488, 2.705, 1.854); work (1)
S13: at (-229.7, -175.0, -95.7); moved by (-4.8, 4.1, -1.8); force (2.102, -2.866, 0.204); work (11)
H14: at (355.3, 373.1, 124.9); moved by (-2.1, -5.3, 4.5); force (0.731, 0.684, 0.628); work (1)
H15: at (237.6, 256.1, -231.7); moved by (-1.1, 3.0, 1.5); force (-0.175, -0.151, -0.087); work (0)
H16: at (-38.2, 75.3, -143.5); moved by (1.5, 3.5, -1.4); force (-1.154, -1.028, -0.992); work (2)
H17: at (-240.3, 67.8, 34.4); moved by (1.5, -1.9, -1.5); force (-1.395, 1.013, -1.133); work (1)
H18: at (-188.1, 23.7, 192.9); moved by (-1.5, 1.4, -4.2); force (-0.351, -0.168, 1.393); work (3)
H19: at (18.9, -193.3, 172.2); moved by (3.5, -2.1, -0.3); force (-1.969, -0.379, -2.192); work (3)
H20: at (10.4, -418.4, 35.8); moved by (-0.2, -1.7, -0.4); force (-0.096, 0.442, 0.325); work (0)
H21: at (-164.8, -403.4, -156.7); moved by (0.4, 3.2, 1.8); force (-0.373, -1.819, -1.484); work (4)

Sum of the work: 102 zJ. Energy above the relaxed shape: 102 zJ

## N#CC[C@@H](O)C#N

N1: at (-103.5, 25.0, 233.2); moved by (6.5, -4.8, -3.1); force (-3.392, -6.351, 19.651); work (26)
C2: at (-86.3, 58.8, 133.1); moved by (1.8, 1.5, 6.9); force (3.634, 6.880, -22.415); work (69)
C3: at (-48.6, 89.9, -13.4); moved by (3.1, 2.3, -1.4); force (-6.043, 0.489, 3.223); work (11)
C4: at (44.5, -14.5, -55.0); moved by (-9.5, -2.6, 7.2); force (6.548, 1.148, -6.093); work (55)
O5: at (164.9, -11.3, 19.3); moved by (-4.2, 0.5, 1.7); force (0.430, 0.673, -1.681); work (2)
C6: at (-1.3, -150.3, -74.7); moved by (3.0, -3.2, 0.2); force (-2.612, -2.918, 1.057); work (-1)
N7: at (-45.8, -258.6, -77.6); moved by (6.1, -6.6, 6.1); force (1.173, 2.241, -0.283); work (5)
H8: at (-143.8, 94.0, -76.8); moved by (-3.4, 9.7, -1.7); force (1.997, -0.503, 1.490); work (7)
H9: at (-10.4, 190.6, -12.4); moved by (-1.3, 3.0, 3.7); force (1.082, 0.068, -0.415); work (1)
H10: at (88.7, 16.6, -163.6); moved by (2.6, -3.1, -2.2); force (-2.032, -0.919, 3.546); work (5)
H11: at (154.1, -41.9, 107.4); moved by (7.8, 1.7, 1.8); force (-0.785, -0.810, 1.922); work (2)

Sum of the work: 182 zJ. Energy above the relaxed shape: 183 zJ

## CC(=O)O[C@@H](CC#N)C(=O)O

C1: at (98.4, -253.7, -23.5); moved by (1.4, -1.1, -3.2); force (-0.865, 0.093, 2.583); work (5)
C2: at (21.8, -126.8, -34.5); moved by (2.2, -1.1, 1.4); force (-0.051, 0.927, 0.341); work (0)
O3: at (-56.3, -98.5, -121.1); moved by (1.1, 0.5, 3.3); force (-0.188, 0.045, -0.317); work (1)
O4: at (50.2, -39.5, 67.9); moved by (3.5, 0.3, 2.7); force (-0.940, 0.520, -1.428); work (3)
C5: at (-19.2, 87.5, 55.0); moved by (0.1, 1.5, -3.9); force (-0.614, -0.278, 3.097); work (6)
C6: at (31.7, 179.1, -54.6); moved by (-3.0, 3.5, -2.4); force (2.923, -1.125, 3.151); work (10)
C7: at (177.8, 194.1, -42.2); moved by (-1.4, 1.4, -2.6); force (5.276, 0.733, 1.107); work (5)
N8: at (295.2, 204.7, -25.2); moved by (1.6, -0.2, 3.4); force (-5.647, -0.530, -0.964); work (6)
C9: at (-174.2, 75.8, 46.1); moved by (-3.6, 1.5, -2.0); force (5.735, -3.846, 2.309); work (16)
O10: at (-240.0, 155.5, -5.5); moved by (-0.5, 0.1, 1.8); force (-4.021, 4.531, -2.970); work (1)
O11: at (-217.0, -30.0, 113.7); moved by (0.6, 0.9, -2.6); force (-3.358, -0.893, 0.352); work (2)
H12: at (70.7, -299.4, 74.6); moved by (-2.2, -1.2, -0.8); force (0.628, 0.385, -1.205); work (0)
H13: at (73.3, -319.9, -103.0); moved by (0.9, -0.1, -1.4); force (-0.229, -0.515, -0.857); work (-1)
H14: at (202.9, -229.4, -22.3); moved by (-0.5, 0.6, -1.6); force (0.850, -0.119, 0.082); work (0)
H15: at (-1.6, 134.6, 156.6); moved by (-3.3, 3.2, 0.8); force (-0.095, -0.722, -1.879); work (2)
H16: at (-15.0, 272.3, -43.1); moved by (-0.7, -0.3, 2.8); force (-1.038, 2.047, -0.052); work (0)
H17: at (12.1, 137.5, -146.4); moved by (1.1, 4.8, 2.9); force (-1.116, -1.277, -3.589); work (9)
H18: at (-317.2, -30.6, 105.8); moved by (-3.6, -1.1, -0.1); force (2.752, 0.020, 0.240); work (5)

Sum of the work: 71 zJ. Energy above the relaxed shape: 70 zJ

## CCCC(=O)SCc1ccc([N+](=O)[O-])cc1

C1: at (280.7, -25.0, -11.8); moved by (1.0, -8.0, 1.2); force (-3.614, 8.774, 2.706); work (35)
C2: at (275.9, -150.8, 52.0); moved by (1.6, 1.1, -5.4); force (-0.083, -3.937, 5.695); work (18)
C3: at (215.0, -259.7, -26.7); moved by (2.8, 2.4, 2.8); force (-2.287, -2.540, -3.691); work (11)
C4: at (69.0, -224.5, -72.7); moved by (-3.4, 0.6, -1.0); force (1.227, 0.349, -0.415); work (2)
O5: at (42.7, -183.6, -184.1); moved by (-0.9, -4.2, -4.5); force (-0.068, -0.551, 1.495); work (2)
S6: at (-57.2, -243.3, 57.7); moved by (-9.0, 6.1, 0.4); force (3.595, -1.379, 0.539); work (20)
C7: at (-191.4, -163.2, -19.7); moved by (-2.5, 1.3, -0.2); force (3.504, 1.676, -3.498); work (3)
C8: at (-173.5, -13.8, -8.8); moved by (5.5, 1.6, -4.0); force (-4.598, -7.853, 5.190); work (29)
C9: at (-140.7, 57.6, -109.8); moved by (-1.7, -6.4, 2.4); force (3.705, 7.985, -9.296); work (40)
C10: at (-126.8, 199.3, -98.2); moved by (0.2, -2.4, -0.5); force (-0.039, -0.597, 0.065); work (-1)
C11: at (-155.1, 250.7, 27.2); moved by (0.6, -7.2, 1.7); force (1.320, 3.224, -2.965); work (14)
N12: at (-142.8, 401.9, 42.8); moved by (0.4, -1.5, 1.1); force (2.598, -4.522, -9.777); work (1)
O13: at (-165.3, 442.8, 145.6); moved by (3.8, -7.7, -5.8); force (-2.939, 4.435, 12.282); work (58)
O14: at (-107.1, 472.5, -51.2); moved by (0.3, 4.2, 4.2); force (0.105, -1.105, -1.411); work (5)
C15: at (-192.2, 178.1, 135.9); moved by (4.1, -3.8, 1.7); force (-1.527, -2.993, -0.953); work (-2)
C16: at (-210.7, 39.4, 109.9); moved by (-3.1, -5.4, -8.0); force (1.127, 4.297, 5.635); work (36)
H17: at (328.3, -28.3, -99.9); moved by (-6.7, -4.4, 6.7); force (3.105, -0.103, -5.372); work (28)
H18: at (336.2, 53.9, 54.0); moved by (7.6, -3.3, 4.1); force (-1.800, -2.075, -1.839); work (7)
H19: at (174.7, 19.0, -38.4); moved by (-5.0, -0.7, -2.0); force (3.007, -1.272, 1.190); work (8)
H20: at (375.6, -183.9, 85.1); moved by (0.7, -0.1, 0.4); force (-0.319, 0.175, -0.245); work (0)
H21: at (216.9, -141.3, 144.1); moved by (-0.6, 2.0, -5.9); force (0.328, -0.083, 0.151); work (1)
H22: at (204.3, -358.6, 23.1); moved by (-5.1, -2.7, -3.0); force (0.726, 1.171, 0.064); work (4)
H23: at (275.3, -274.1, -120.9); moved by (5.0, 2.3, -0.4); force (-1.260, -0.032, 1.221); work (3)
H24: at (-270.5, -209.1, 26.6); moved by (6.5, -5.9, -4.8); force (-3.916, -0.617, 1.494); work (14)
H25: at (-183.4, -193.7, -123.8); moved by (8.4, 0.5, 0.1); force (-0.659, -0.015, -0.202); work (3)
H26: at (-118.4, 17.0, -208.5); moved by (-2.9, -0.4, -1.6); force (-0.156, -0.352, 0.636); work (0)
H27: at (-95.2, 269.9, -178.6); moved by (0.8, 5.1, 0.9); force (-0.614, -1.535, 1.130); work (4)
H28: at (-218.0, 228.8, 226.1); moved by (0.0, -1.4, -2.0); force (-0.017, -0.128, 0.858); work (1)
H29: at (-231.6, -20.3, 198.3); moved by (6.7, -3.8, -3.4); force (-0.453, -0.390, -0.683); work (0)

Sum of the work: 346 zJ. Energy above the relaxed shape: 331 zJ

## CC(=O)N[C@@H](N)CO

C1: at (-124.6, 255.9, -29.5); moved by (-10.7, -0.5, -20.3); force (15.579, 1.115, 46.015); work (551)
C2: at (-94.5, 120.2, 8.1); moved by (-6.8, 11.2, -1.0); force (-1.385, -13.322, 1.292); work (71)
O3: at (-193.6, 31.0, 30.8); moved by (-14.8, 1.9, 5.5); force (7.830, 6.932, -1.599); work (56)
N4: at (47.4, 72.0, 8.3); moved by (4.7, 1.0, 2.7); force (-8.244, -1.128, 0.115); work (20)
C5: at (94.5, -68.4, 12.9); moved by (8.3, -0.3, -6.1); force (-11.004, 1.100, 4.228); work (59)
N6: at (35.8, -137.1, 130.1); moved by (2.6, 0.7, -3.9); force (-3.825, -1.975, -4.091); work (-2)
C7: at (52.5, -147.6, -103.5); moved by (1.3, 1.0, 2.2); force (2.803, 4.515, -4.319); work (1)
O8: at (101.1, -272.8, -94.9); moved by (-1.8, 6.4, -0.2); force (3.825, 1.514, -11.463); work (-3)
H9: at (-27.1, 323.6, 8.2); moved by (-2.3, 6.0, 5.2); force (-3.571, -2.460, -2.948); work (11)
H10: at (-149.8, 265.4, -103.8); moved by (4.2, -6.7, 5.5); force (-13.225, 5.668, -38.246); work (152)
H11: at (-194.3, 294.1, 62.8); moved by (-4.7, 7.0, 0.5); force (1.443, -1.441, -4.553); work (10)
H12: at (111.1, 140.7, -5.6); moved by (-1.3, -1.4, 1.5); force (3.514, 3.787, -0.958); work (6)
H13: at (191.4, -74.9, 28.9); moved by (-3.3, -9.3, 0.9); force (7.610, 0.468, 0.462); work (15)
H14: at (70.4, -104.7, 211.5); moved by (-2.2, -2.5, -8.4); force (2.935, 2.072, 5.110); work (27)
H15: at (-67.2, -121.8, 140.8); moved by (-0.1, 2.2, 3.7); force (1.888, -0.098, -1.368); work (3)
H16: at (-52.7, -143.8, -119.8); moved by (4.8, 4.8, -1.5); force (-1.448, 0.360, -0.161); work (2)
H17: at (108.7, -88.0, -189.6); moved by (12.1, 14.6, 3.6); force (-2.181, -2.596, 1.603); work (29)
H18: at (85.6, -309.5, -18.8); moved by (4.9, -1.6, -13.4); force (-2.542, -4.511, 10.880); work (76)

Sum of the work: 1081 zJ. Energy above the relaxed shape: 938 zJ